## Computed proton affinities (isolated molecules, 298.15 K, machine-learned potential, ±1.9 kJ/mol)

### COC1C=CNC=C1

ion formed: atom, proton affinity (kJ/mol)
COC1C=C[NH2+]C=C1: N, 843.3

### COCC1C=CNC=C1

COCC1C=C[NH2+]C=C1: N, 901.5
C[OH+]CC1C=CNC=C1: O, 870.2

### CSC1C=CNC=C1

CSC1C=C[NH2+]C=C1: N, 851.9

### ClC1C=CNC=C1

ClC1C=C[NH2+]C=C1: N, 819.8

### FC(F)C1C=CNC=C1

FC(F)C1C=C[NH2+]C=C1: N, 846.2

### FC1C=CNC=C1

FC1C=C[NH2+]C=C1: N, 810.5